**Enthalpies of isomers, calculated (isolated molecules, 298.15 K)**

C10H9ClO3 (±0.2 kcal/mol)

isomer: enthalpy above the lowest of these (kcal/mol)
- O=C(/C=C\[C@H](O)Cl)Oc1ccccc1: 0.0
- O=C(/C=C/[C@H](O)Cl)Oc1ccccc1: 0.1

C12H13N2O2P (±0.3 kcal/mol)

- CP(C)CC(=O)O/N=C/c1ccc(C#N)cc1: 0.0
- CP(C)CC(=O)O/N=C\c1ccc(C#N)cc1: 3.0

C6H7N5OS (±0.6 kcal/mol)

- COc1nc(N)c2sc(N)nc2n1: 0.0
- CCCOc1nnc2snnc2n1: 73.3
- C#CN(C(C)=O)c1nnc(NN)s1: 99.2
- O=C(Nc1cnncn1)N[C@H]1CS1: 43.3
- Cc1nc(OCc2cnns2)n[nH]1: 53.2
- CC(=O)NCNC#Cc1nnsn1: 73.0

C10H14O2S (±0.2 kcal/mol)

- CS(=O)(=O)[C@@H]1C=C[C@@H](C2CC2)C=C1: 0.0
- CS(=O)(=O)[C@@H]1C=C[C@H](C2CC2)C=C1: 0.0

C15H20N4O4S (±0.3 kcal/mol)

- CC(=O)N[C@H]1CCC[C@](CSc2ncncn2)(C(C)=O)[C@@H]1C(=O)O: 4.9
- CC(=O)N[C@H]1CCC[C@](CSc2ncncn2)(C(C)=O)[C@H]1C(=O)O: 0.0
- CC(=O)N[C@H]1CCC[C@@](CSc2ncncn2)(C(C)=O)[C@@H]1C(=O)O: 1.0
- CC(=O)N[C@H]1CCC[C@@](CSc2ncncn2)(C(C)=O)[C@H]1C(=O)O: 0.1

C8H12O2 (±0.2 kcal/mol)

- C=C[C@H](C)O/C=C/C(C)=O: 0.0
- C=C[C@H](C)O/C=C\C(C)=O: 1.6

C3H4ClN3 (±0.3 kcal/mol)

- Nc1cc(Cl)n[nH]1: 14.7
- Nc1c[nH]c(Cl)n1: 2.9
- [N-]=[N+]=N/C=C\CCl: 54.4
- ClCn1ccnn1: 30.2
- Nc1nc(Cl)c[nH]1: 0.0
- Nc1cc(Cl)[nH]n1: 13.6

C8H11NO3 (±0.2 kcal/mol)

- C=CC/C=N/OC(=O)C[C@H]1CO1: 0.0
- C=CC/C=N\OC(=O)C[C@H]1CO1: 0.4